# Geometry and vibrations (calculated, gas phase, Å, at the energy minimum)

## C1CC[C@@H]2[C@H](C1)C[C@@H]1OCCC[C@@H]21, C12H20O

Frequencies (harmonic, cm-1): 69, 114, 147, 193, 232, 304, 324, 339, 360, 385, 430, 446, 468, 504, 527, 579, 624, 644, 778, 802, 844, 857, 875, 883, 903, 917, 929, 964, 969, 994, 1030, 1045, 1057, 1066, 1079, 1098, 1114, 1116, 1135, 1149, 1173, 1191, 1204, 1211, 1224, 1250, 1266, 1269, 1294, 1304, 1315, 1320, 1332, 1342, 1350, 1366, 1370, 1377, 1381, 1387, 1394, 1397, 1404, 1422, 1434, 1483, 1487, 1493, 1495, 1497, 1503, 1508, 1508, 2933, 2978, 2990, 3008, 3013, 3016, 3019, 3020, 3025, 3036, 3041, 3056, 3059, 3067, 3072, 3075, 3078, 3087, 3108, 3109
Zero-point energy: 802 kJ/mol
Entropy at 298.15 K (vibrations below 60 cm^-1 counted as 60): 421.7 J/(mol K)
Rotational constants (GHz): 1.545, 0.581, 0.482

33
C12H20O
C -2.6276 -1.0379 -1.3951
C 1.2682 0.5997 1.9997
H 1.7643 -1.6851 -1.1502
H -0.8702 1.8573 1.5768
H -1.0482 1.6306 -1.4191
H 1.4287 1.3859 2.7408
H 1.1205 0.7387 -1.4564
O -2.5540 1.0799 -0.1520
H -4.2500 0.3247 -0.9406
C -1.1729 1.1625 -0.4292
C 1.0152 1.2503 0.6367
H 2.5887 -0.7976 2.9769
H -0.8829 -0.5245 -2.5719
C 2.0037 -0.9033 -0.4251
C -1.1119 -1.0100 -1.6172
H 0.3677 0.0630 2.3131
H -3.0916 0.9349 -2.1348
C 2.1508 -1.4912 0.9732
H 1.2346 -2.0149 1.2620
H -0.7279 -0.7103 0.4608
H 2.9727 -0.4922 -0.7237
H -2.8485 -1.6289 -0.5037
C 2.4303 -0.3828 1.9804
C 0.9603 0.2060 -0.5111
H 2.9524 -2.2307 0.9789
C -0.3751 1.9435 0.6084
C -3.1947 0.3649 -1.2016
H -0.3154 3.0021 0.3623
H 3.3526 0.1359 1.6996
H 1.8178 1.9662 0.4471
H -0.7113 -2.0241 -1.6635
C -0.5064 -0.2035 -0.4859
H -3.1401 -1.5092 -2.2357

## C1CC[C@@H]2[C@H](C1)C[C@H]2NCc1nn[nH]n1, C10H17N5

Frequencies (harmonic, cm-1): 23, 41, 52, 99, 128, 165, 204, 265, 312, 341, 344, 381, 398, 434, 477, 528, 587, 615, 649, 703, 735, 760, 782, 794, 817, 848, 871, 910, 922, 948, 964, 977, 1005, 1028, 1032, 1062, 1066, 1083, 1090, 1109, 1125, 1138, 1161, 1172, 1182, 1194, 1221, 1236, 1240, 1250, 1258, 1270, 1294, 1301, 1320, 1346, 1356, 1365, 1374, 1381, 1384, 1392, 1396, 1421, 1477, 1480, 1486, 1492, 1494, 1496, 1497, 1507, 1540, 2974, 3013, 3015, 3019, 3022, 3046, 3056, 3062, 3069, 3072, 3074, 3076, 3080, 3121, 3121, 3507, 3662
Zero-point energy: 734 kJ/mol
Entropy at 298.15 K (vibrations below 60 cm^-1 counted as 60): 472.6 J/(mol K)
Rotational constants (GHz): 1.004, 0.427, 0.362

32
C10H17N5
H 1.9678 -2.0676 1.0231
H 0.2318 -1.5204 -3.3998
H 3.0612 -0.2379 -1.0036
H -0.1622 -0.8056 0.7153
H 0.6865 -2.1158 -1.0470
H -1.1106 -0.5067 -1.5435
C -1.9344 0.6979 1.9339
H 0.7261 1.8930 -1.9109
H -0.6110 1.7788 -0.7809
N 0.5197 0.5128 2.2439
N -3.6682 0.0819 1.0373
H 1.7739 1.4684 0.1755
C -0.6444 1.3872 2.2539
N -3.5351 -0.7078 2.0833
H -0.4961 2.1866 1.5295
C 2.0069 -0.9940 0.8419
C 0.1815 1.2014 -1.2607
C -0.4234 0.1068 -2.1348
H -4.4443 0.0024 0.4030
H 2.7845 -0.5402 1.4546
H -0.7216 1.8422 3.2403
C 0.6651 -0.7887 -2.7166
C 0.7037 -0.1860 0.9847
N -2.4302 -0.3280 2.6700
N -2.7018 0.9753 0.8874
H 1.3636 -0.1808 -3.3003
H -1.0144 0.5617 -2.9310
H 2.1578 -2.1881 -1.9911
C 2.0782 -0.5221 -0.6285
H 0.4251 -0.1670 2.9896
C 1.4086 -1.5012 -1.5929
C 1.1557 0.6614 -0.2255